Enthalpies of homolysis, computed (gas phase, 298.15 K, some bonds left out, ±2 kJ/mol):

CC(=O)CCCCS(C)(=O)=O:

| bond | radicals formed | enthalpy of homolysis (kJ/mol) |
| --- | --- | --- |
| C-C | methyl radical, [CH3] + CS(=O)(=O)CCCC[C]=O | 361 |
| C-C | acetyl radical, C[C]=O + [CH2]CCCS(C)(=O)=O | 358 |
| C-C | [CH2]C(C)=O + [CH2]CCS(C)(=O)=O | 360 |
| C-C | [CH2]CC(C)=O + [CH2]CS(C)(=O)=O | 377 |
| C-C | [CH2]CCC(C)=O + [CH2]S(C)(=O)=O | 395 |
| C-S | [CH2]CCCC(C)=O + C[S](=O)=O | 309 |
| C-S | CC(=O)CCCC[S](=O)=O + methyl radical, [CH3] | 303 |
| C-H | [CH2]C(=O)CCCCS(C)(=O)=O + hydrogen atom, [H] | 408 |
| C-H | CC(=O)[CH]CCCS(C)(=O)=O + hydrogen atom, [H] | 384 |
| C-H | CC(=O)C[CH]CCS(C)(=O)=O + hydrogen atom, [H] | 413 |
| C-H | CC(=O)CC[CH]CS(C)(=O)=O + hydrogen atom, [H] | 401 |
| C-H | CC(=O)CCC[CH]S(C)(=O)=O + hydrogen atom, [H] | 409 |
| C-H | [CH2]S(=O)(=O)CCCCC(C)=O + hydrogen atom, [H] | 441 |

CC(S)Cl:

| bond | radicals formed | enthalpy of homolysis (kJ/mol) |
| --- | --- | --- |
| C-C | methyl radical, [CH3] + S[CH]Cl | 353 |
| C-S | C[CH]Cl + sulfanyl radical, [SH] | 295 |
| C-Cl | C[CH]S + chlorine atom, [Cl] | 324 |
| C-H | [CH2]C(S)Cl + hydrogen atom, [H] | 427 |
| C-H | C[C](S)Cl + hydrogen atom, [H] | 386 |
| S-H | CC([S])Cl + hydrogen atom, [H] | 369 |

COC(C)(CC(C)=O)OC:

| bond | radicals formed | enthalpy of homolysis (kJ/mol) |
| --- | --- | --- |
| C-O | methyl radical, [CH3] + COC(C)([O])CC(C)=O | 347 |
| C-O | methoxy radical, C[O] + CO[C](C)CC(C)=O | 369 |
| C-C | CO[C](CC(C)=O)OC + methyl radical, [CH3] | 362 |
| C-C | CO[C](C)OC + [CH2]C(C)=O | 340 |
| C-C | [CH2]C(C)(OC)OC + acetyl radical, C[C]=O | 352 |
| C-C | COC(C)(C[C]=O)OC + methyl radical, [CH3] | 354 |
| C-H | [CH2]OC(C)(CC(C)=O)OC + hydrogen atom, [H] | 405 |
| C-H | [CH2]C(CC(C)=O)(OC)OC + hydrogen atom, [H] | 432 |
| C-H | COC(C)([CH]C(C)=O)OC + hydrogen atom, [H] | 400 |
| C-H | [CH2]C(=O)CC(C)(OC)OC + hydrogen atom, [H] | 401 |

COC(=O)C1CC(C)CO1:

| bond | radicals formed | enthalpy of homolysis (kJ/mol) |
| --- | --- | --- |
| C-O | methoxy radical, C[O] + CC1COC([C]=O)C1 | 415 |
| C-C | CO[C]=O + CC1C[CH]OC1 | 362 |
| C-C | COC(=O)C1C[CH]CO1 + methyl radical, [CH3] | 369 |
| C-H | [CH2]OC(=O)C1CC(C)CO1 + hydrogen atom, [H] | 416 |
| C-H | COC(=O)[C]1CC(C)CO1 + hydrogen atom, [H] | 351 |
| C-H | COC(=O)C1[CH]C(C)CO1 + hydrogen atom, [H] | 412 |
| C-H | COC(=O)C1C[C](C)CO1 + hydrogen atom, [H] | 404 |
| C-H | [CH2]C1COC(C(=O)OC)C1 + hydrogen atom, [H] | 424 |
| C-H | COC(=O)C1CC(C)[CH]O1 + hydrogen atom, [H] | 399 |

CC(=O)C(N)C(=O)NC[N+](=O)[O-]:

| bond | radicals formed | enthalpy of homolysis (kJ/mol) |
| --- | --- | --- |
| C-C | methyl radical, [CH3] + NC([C]=O)C(=O)NC[N+](=O)[O-] | 375 |
| C-C | acetyl radical, C[C]=O + N[CH]C(=O)NC[N+](=O)[O-] | 283 |
| C-N | CC(=O)[CH]C(=O)NC[N+](=O)[O-] + amino radical, [NH2] | 336 |
| C-N | CC(=O)C(N)[C]=O + [NH]C[N+](=O)[O-] | 426 |
| C-N | CC(=O)C(N)C([NH])=O + [CH2][N+](=O)[O-] | 420 |
| C-H | [CH2]C(=O)C(N)C(=O)NC[N+](=O)[O-] + hydrogen atom, [H] | 402 |
| C-H | CC(=O)[C](N)C(=O)NC[N+](=O)[O-] + hydrogen atom, [H] | 305 |
| N-H | CC(=O)C([NH])C(=O)NC[N+](=O)[O-] + hydrogen atom, [H] | 430 |
| N-H | CC(=O)C(N)C(=O)[N]C[N+](=O)[O-] + hydrogen atom, [H] | 480 |
| C-H | CC(=O)C(N)C(=O)N[CH][N+](=O)[O-] + hydrogen atom, [H] | 386 |
| C-N | [CH2]NC(=O)C(N)C(C)=O + O=[N+][O-] | 230 |

O=C1CCC(Cl)CC1CO:

| bond | radicals formed | enthalpy of homolysis (kJ/mol) |
| --- | --- | --- |
| C-Cl | O=C1CC[CH]CC1CO + chlorine atom, [Cl] | 360 |
| C-C | O=C1[CH]CC(Cl)CC1 + [CH2]O | 341 |
| C-O | [CH2]C1CC(Cl)CCC1=O + hydroxyl radical, [OH] | 405 |
| C-H | O=C1[CH]CC(Cl)CC1CO + hydrogen atom, [H] | 389 |
| C-H | O=C1C[CH]C(Cl)CC1CO + hydrogen atom, [H] | 411 |
| C-H | O=C1CC[C](Cl)CC1CO + hydrogen atom, [H] | 409 |
| C-H | O=C1CCC(Cl)[CH]C1CO + hydrogen atom, [H] | 412 |
| C-H | O=C1CCC(Cl)C[C]1CO + hydrogen atom, [H] | 383 |
| C-H | O=C1CCC(Cl)CC1[CH]O + hydrogen atom, [H] | 399 |
| O-H | [O]CC1CC(Cl)CCC1=O + hydrogen atom, [H] | 452 |

CCNC(=O)CC(C)C:

| bond | radicals formed | enthalpy of homolysis (kJ/mol) |
| --- | --- | --- |
| C-C | methyl radical, [CH3] + [CH2]NC(=O)CC(C)C | 350 |
| C-N | ethyl radical, [CH2]C + CC(C)CC([NH])=O | 401 |
| C-N | CC[NH] + CC(C)C[C]=O | 404 |
| C-C | CCN[C]=O + [CH2]C(C)C | 370 |
| C-C | [CH2]C(=O)NCC + isopropyl radical, C[CH]C | 356 |
| C-C | C[CH]CC(=O)NCC + methyl radical, [CH3] | 373 |
| C-H | [CH2]CNC(=O)CC(C)C + hydrogen atom, [H] | 428 |
| C-H | C[CH]NC(=O)CC(C)C + hydrogen atom, [H] | 389 |
| N-H | CC[N]C(=O)CC(C)C + hydrogen atom, [H] | 452 |
| C-H | CCNC(=O)[CH]C(C)C + hydrogen atom, [H] | 397 |
| C-H | CCNC(=O)C[C](C)C + hydrogen atom, [H] | 406 |
| C-H | [CH2]C(C)CC(=O)NCC + hydrogen atom, [H] | 425 |

N#CCC=Cc1cccc(Br)c1:

| bond | radicals formed | enthalpy of homolysis (kJ/mol) |
| --- | --- | --- |
| C-C | [C]#N + [CH2]C=Cc1cccc(Br)c1 | 423 |
| C-C | [CH2]C#N + [CH]=Cc1cccc(Br)c1 | 393 |
| C-C | [CH]=CCC#N + Brc1c[c]ccc1 | 492 |
| C-Br | N#CCC=Cc1c[c]ccc1 + bromine atom, [Br] | 343 |
| C-H | N#C[CH]C=Cc1cccc(Br)c1 + hydrogen atom, [H] | 325 |
| C-H | N#CC[C]=Cc1cccc(Br)c1 + hydrogen atom, [H] | 461 |
| C-H | N#CCC=[C]c1cccc(Br)c1 + hydrogen atom, [H] | 441 |
| C-H | N#CCC=Cc1[c]ccc(Br)c1 + hydrogen atom, [H] | 476 |
| C-H | N#CCC=Cc1c[c]cc(Br)c1 + hydrogen atom, [H] | 473 |
| C-H | N#CCC=Cc1cc[c]c(Br)c1 + hydrogen atom, [H] | 479 |
| C-H | N#CCC=Cc1[c]c(Br)ccc1 + hydrogen atom, [H] | 473 |